Bond lengths and angles (calculated, gas phase, atoms numbered as in the SMILES, hydrogens last)

O=CC[C@@H](CCCO)c1ccc(F)cc1:

bond: length (Å)
- O1=C2: 1.210
- C2-C3: 1.500
- C3-C4: 1.532
- C4-C5: 1.538
- C5-C6: 1.527
- C6-C7: 1.522
- C7-O8: 1.415
- C4-C9: 1.511
- C9:C10: 1.397
- C10:C11: 1.390
- C11:C12: 1.383
- C12-F13: 1.344
- C12:C14: 1.381
- C14:C15: 1.392
- C15:C9: 1.394

angle: value (degrees)
- O1-C2-C3: 126.2
- C2-C3-C4: 117.0
- C3-C4-C5: 112.3
- C3-C4-C9: 110.9
- C5-C4-C9: 109.3
- C4-C5-C6: 116.5
- C5-C6-C7: 114.2
- C6-C7-O8: 114.4
- C4-C9-C10: 121.4
- C4-C9-C15: 120.2
- C10-C9-C15: 118.4
- C9-C10-C11: 121.3
- C10-C11-C12: 118.5
- C11-C12-F13: 118.8

c1cnc2ncnc(C[C@@H]3CNC[C@@H]4CCCS[C@H]43)c2c1:

bond: length (Å)
- C1:C2: 1.413
- C2:N3: 1.314
- N3:C4: 1.358
- C4:N5: 1.359
- N5:C6: 1.307
- C6:N7: 1.361
- N7:C8: 1.315
- C8-C9: 1.499
- C9-C10: 1.535
- C10-C11: 1.524
- C11-N12: 1.455
- N12-C13: 1.452
- C13-C14: 1.525
- C14-C15: 1.533
- C15-C16: 1.531
- C16-C17: 1.518
- C17-S18: 1.814
- S18-C19: 1.832
- C8:C20: 1.426
- C20:C21: 1.414
- C21:C1: 1.368
- C20:C4: 1.412
- C19-C10: 1.531
- C19-C14: 1.528

angle: value (degrees)
- C2-C1-C21: 118.7
- C1-C2-N3: 124.8
- C2-N3-C4: 116.9
- N3-C4-N5: 116.2
- N3-C4-C20: 122.7
- N5-C4-C20: 121.1
- C4-N5-C6: 116.0
- N5-C6-N7: 128.1
- C6-N7-C8: 116.8
- N7-C8-C9: 117.9
- N7-C8-C20: 121.0
- C9-C8-C20: 121.1
- C8-C9-C10: 112.3
- C9-C10-C11: 110.9